## Enthalpies of isomers of C7H9NO4S, calculated (isolated molecules, 298.15 K, ±0.01 eV)

isomer	enthalpy above the lowest of these (eV)
CS[C@@H]1C(=O)NC(=O)[C@@H]1CC(=O)O	0.031
CS[C@@H]1C(=O)NC(=O)[C@H]1CC(=O)O	0.000